Torsional energies of CP(C)[C@@H]1CC[C@@H]1CCl, computed (isolated molecules, the rest relaxed at each angle, atoms numbered as in the SMILES, hydrogens last, ±0.004 eV)

C6-C7-C8-Cl9 angle (degrees): energy (eV)
0: 0.247
15: 0.218
30: 0.141
45: 0.058
60: 0.010
75: 0.017
90: 0.071
105: 0.140
120: 0.181
135: 0.155
150: 0.077
165: 0.009
180: 0.000
195: 0.063
210: 0.159
225: 0.288
240: 0.391
255: 0.390
270: 0.309
285: 0.207
300: 0.130
315: 0.103
330: 0.135
345: 0.207